## Conformers of CN(C)CNC(=O)OCC(C)(C)C, computed (gas phase, atoms numbered as in the SMILES, hydrogens last, from a machine-learned potential, ±0.1 kcal/mol)

| conformer | shape | ΔE (kcal/mol) |
| --- | --- | --- |
| 1 | C1-N2-C4-N5 -168°; N2-C4-N5-C6 -103°; C4-N5-C6-O7 -11°; N5-C6-O8-C9 175°; C6-O8-C9-C10 -105° | 0.00 |
| 2 | C1-N2-C4-N5 69°; N2-C4-N5-C6 -103°; C4-N5-C6-O7 -12°; N5-C6-O8-C9 177°; C6-O8-C9-C10 177° | 0.06 |
| 3 | C1-N2-C4-N5 -60°; N2-C4-N5-C6 -104°; C4-N5-C6-O7 -174°; N5-C6-O8-C9 -177°; C6-O8-C9-C10 -104° | 0.91 |
| 4 | C1-N2-C4-N5 -61°; N2-C4-N5-C6 -95°; C4-N5-C6-O7 176°; N5-C6-O8-C9 -176°; C6-O8-C9-C10 106° | 0.93 |
| 5 | C1-N2-C4-N5 170°; N2-C4-N5-C6 -68°; C4-N5-C6-O7 163°; N5-C6-O8-C9 172°; C6-O8-C9-C10 -102° | 1.17 |